## Enthalpies of isomers (computed, gas phase, 298.15 K)

### C14H26N2O4S2 (±0.014 eV)

isomer,enthalpy above the lowest of these (eV)
NS(=O)(=O)[C@@H]1CCC[C@@H]1S(=O)(=O)NC1C[C@@H]2CCCC[C@H]2C1,0.000
NS(=O)(=O)[C@@H]1CCC[C@@H]1S(=O)(=O)NC1C[C@H]2CCCC[C@@H]2C1,0.041
NS(=O)(=O)[C@@H]1CCC[C@@H]1S(=O)(=O)N[C@@H]1C[C@H]2CCCC[C@H]2C1,0.102
NS(=O)(=O)[C@@H]1CCC[C@@H]1S(=O)(=O)N[C@H]1C[C@H]2CCCC[C@H]2C1,0.184

### C11H12F3N3O2S2 (±0.04 eV)

isomer,enthalpy above the lowest of these (eV)
NS(=O)(=O)[C@@H]1C[C@@H]2Sc3nccnc3[C@@H]2C[C@H]1C(F)(F)F,0.000
O=S(=O)(N[C@@H]1CCc2cncnc21)[C@]1(C(F)(F)F)CCS1,1.194

### C10H14N4S2 (±0.011 eV)

isomer,enthalpy above the lowest of these (eV)
c1ncnc(CS[C@@H]2CN[C@H]3CCS[C@H]32)n1,0.000
c1ncnc(CS[C@@H]2CN[C@@H]3CCS[C@@H]32)n1,0.031
c1ncnc(CS[C@@H]2CN[C@@H]3CCS[C@H]32)n1,0.427
c1ncnc(CS[C@@H]2CN[C@H]3CCS[C@@H]32)n1,0.442

### C8H10F2NP (±0.02 eV)

isomer,enthalpy above the lowest of these (eV)
C[P@@](CC(F)F)c1ccccn1,0.000
CP(C)c1ncccc1C(F)F,0.033
Nc1ccc(C[P@@H]C(F)F)cc1,0.194
Cc1nc(P(C)C)cc(F)c1F,0.215

### C9H13N3O5S2 (±0.04 eV)

isomer,enthalpy above the lowest of these (eV)
O=C(O)[C@@H]1CC[C@H](S(=O)(=O)Nc2ncno2)CSC1,0.000
CC(=O)c1nc(CN)ncc1S(=O)(=O)CS(C)(=O)=O,0.320

### C8H15BrClFNP (±0.01 eV)

isomer,enthalpy above the lowest of these (eV)
CN1CC[C@@](Cl)(P(C)C)[C@@H](F)[C@H]1Br,0.000
CN1CC[C@@](Cl)(P(C)C)[C@H](F)[C@@H]1Br,0.001
CN1CC[C@@](Cl)(P(C)C)[C@H](F)[C@H]1Br,0.043

### C8H9N (±0.018 eV)

isomer,enthalpy above the lowest of these (eV)
C=Cc1ccccc1N,0.000
C=Cc1cncc(C)c1,0.196
C=Cc1cnccc1C,0.202
C=Cc1ccncc1C,0.208
C=Cc1ccc(C=C)[nH]1,0.683

### C11H13N3O4 (±0.012 eV)

isomer,enthalpy above the lowest of these (eV)
CO/C(Cc1ccc([N+](=O)[O-])cc1)=N/CC(N)=O,0.000
CO/C(Cc1ccc([N+](=O)[O-])cc1)=N\CC(N)=O,0.149